## Effects of one substituent (computed, gas phase, 298.15 K, from a machine-learned potential, ±0.5 kcal/mol)

### Bond dissociation enthalpy

substituent: molecule | product | bond dissociation enthalpy (kcal/mol)
- acetoxy: CC(=O)OCC(=O)OCCl | CC(=O)OCC([O])=O + [CH2]Cl | 86.3
- phosphono: O=C(CP(=O)(O)O)OCCl | [O]C(=O)CP(=O)(O)O + [CH2]Cl | 88.6
- carboxy: O=C(O)CC(=O)OCCl | [O]C(=O)CC(=O)O + [CH2]Cl | 87.6
- methylsulfonyl: CS(=O)(=O)CC(=O)OCCl | CS(=O)(=O)CC([O])=O + [CH2]Cl | 88.5
- formyl: O=CCC(=O)OCCl | [O]C(=O)CC=O + [CH2]Cl | 87.4
- methoxy: COCC(=O)OCCl | COCC([O])=O + [CH2]Cl | 86.4
- trifluoromethyl: O=C(CC(F)(F)F)OCCl | [O]C(=O)CC(F)(F)F + [CH2]Cl | 87.3
- benzyl: O=C(CCc1ccccc1)OCCl | [O]C(=O)CCc1ccccc1 + [CH2]Cl | 86.7

### Proton affinity

substituent: molecule | product | proton affinity (kcal/mol)
- ethynyl: C#CCC=O | C#CCC=[OH+] | 187.4
- methoxy: COCC=O | COCC=[OH+] | 192.5
- cyano: N#CCC=O | N#CCC=[OH+] | 173.1
- fluoro: O=CCF | [OH+]=CCF | 178.4
- isopropyl: CC(C)CC=O | CC(C)CC=[OH+] | 189.6
- cyclopropyl: O=CCC1CC1 | [OH+]=CCC1CC1 | 193.9
- cyclobutyl: O=CCC1CCC1 | [OH+]=CCC1CCC1 | 192.2
- 2-thienyl: O=CCc1cccs1 | [OH+]=CCc1cccs1 | 192.1

- aminomethyl: NCc1cc(C2CC2)on1 | NCc1cc(C2CC2)o[nH+]1 | 221.7
- tert-butyl: CC(C)(C)c1cc(C2CC2)on1 | CC(C)(C)c1cc(C2CC2)o[nH+]1 | 220.5
- ethynyl: C#Cc1cc(C2CC2)on1 | C#Cc1cc(C2CC2)o[nH+]1 | 212.4
- phenyl: c1ccc(-c2cc(C3CC3)on2)cc1 | c1ccc(-c2cc(C3CC3)o[nH+]2)cc1 | 219.4
- bromo: Brc1cc(C2CC2)on1 | Brc1cc(C2CC2)o[nH+]1 | 208.2
- methylsulfonyl: CS(=O)(=O)c1cc(C2CC2)on1 | CS(=O)(=O)c1cc(C2CC2)o[nH+]1 | 204.2
- fluoro: Fc1cc(C2CC2)on1 | Fc1cc(C2CC2)o[nH+]1 | 204.8
- hydroxymethyl: OCc1cc(C2CC2)on1 | OCc1cc(C2CC2)o[nH+]1 | 218.0